**Calculated conformers (isolated molecules, atoms numbered as in the SMILES, hydrogens last, machine-learned potential, ±0.4 kJ/mol)**

**OCCNCBr**

conformer	shape	ΔE (kJ/mol)
1	H7-O1-C2-C3 68°; O1-C2-C3-N4 58°; C2-C3-N4-C5 -176°; C3-N4-C5-Br6 63°	0.0
2	H7-O1-C2-C3 175°; O1-C2-C3-N4 -61°; C2-C3-N4-C5 -175°; C3-N4-C5-Br6 -63°	0.6
3	H7-O1-C2-C3 -45°; O1-C2-C3-N4 59°; C2-C3-N4-C5 79°; C3-N4-C5-Br6 65°	0.7
4	H7-O1-C2-C3 -83°; O1-C2-C3-N4 81°; C2-C3-N4-C5 -69°; C3-N4-C5-Br6 82°	5.5
5	H7-O1-C2-C3 69°; O1-C2-C3-N4 -179°; C2-C3-N4-C5 78°; C3-N4-C5-Br6 63°	10.7

**O=C1C=CC=C[C@@H]1C(F)F**

conformer	shape	ΔE (kJ/mol)
1	C6-C7-C8-F9 60°	0.0
2	C6-C7-C8-F9 36°	10.6

**C1CO[C@@]23CCS[C@H]2CCC[C@H]3C1**

conformer	shape	ΔE (kJ/mol)
1	C5 on C4 axial; C8 on C4 equatorial; C11 on C12 axial; O3 on C4 axial; C5 on C4 equatorial; S7 on C8 equatorial; C13 on C12 equatorial	0.0
2	differs in other angles	20.3
3	differs in other angles	29.7